**Acidities, computed (isolated molecules, 298.15 K, machine-learned potential, ±2 kJ/mol)**

COCC(=O)C(=O)NC(C)=O

{"ion_formed": "COCC(=O)C(=O)[N-]C(C)=O", "atom": "N", "deprotonation_enthalpy_kj_per_mol": 1410}
{"ion_formed": "CO[CH-]C(=O)C(=O)NC(C)=O", "atom": "C", "deprotonation_enthalpy_kj_per_mol": 1414}
{"ion_formed": "[CH2-]C(=O)NC(=O)C(=O)COC", "atom": "C", "deprotonation_enthalpy_kj_per_mol": 1471}

COCC(=O)C=O

{"ion_formed": "CO[CH-]C(=O)C=O", "atom": "C", "deprotonation_enthalpy_kj_per_mol": 1453}

COc1ccc(C(=O)C(=O)CC(=O)O)cc1

{"ion_formed": "COc1ccc(C(=O)C(=O)CC(=O)[O-])cc1", "atom": "O", "deprotonation_enthalpy_kj_per_mol": 1379}
{"ion_formed": "COc1ccc(C(=O)C(=O)[CH-]C(=O)O)cc1", "atom": "C", "deprotonation_enthalpy_kj_per_mol": 1392}

CP(C)C(=O)C(=O)C1CCC1

{"ion_formed": "CP(C)C(=O)C(=O)[C-]1CCC1", "atom": "C", "deprotonation_enthalpy_kj_per_mol": 1469}

CS(=O)(=O)C(=O)C(=O)Cl

{"ion_formed": "[CH2-]S(=O)(=O)C(=O)C(=O)Cl", "atom": "C", "deprotonation_enthalpy_kj_per_mol": 1426}

CS(=O)(=O)C(=O)C(=O)c1ccc(F)cc1

{"ion_formed": "[CH2-]S(=O)(=O)C(=O)C(=O)c1ccc(F)cc1", "atom": "C", "deprotonation_enthalpy_kj_per_mol": 1446}